Electron affinities of radicals (computed, gas phase, 298.15 K, ±0.5 kcal/mol)

radical: anion, electron affinity (kcal/mol)
- CS(=O)(=O)CCCC[NH]: CS(=O)(=O)CCCC[NH-], 34.8
- CS(=O)(=O)[CH]CCCN: CS(=O)(=O)[CH-]CCCN, 48.5
- C#C[C]1CC(=O)NC1=O: C#C[C-]1CC(=O)NC1=O, 55.5
- C#CC1[CH]C(=O)NC1=O: C#CC1[CH-]C(=O)NC1=O, 55.5
- [C]#CC1CC(=O)NC1=O: [C-]#CC1CC(=O)NC1=O, 80.2
- C#CC1CC(=O)[N]C1=O: C#CC1CC(=O)[N-]C1=O, 99.6